# Calculated proton affinities (isolated molecules, 298.15 K, ±2 kJ/mol)

## COC(=O)N1CCC(S(C)(=O)=O)C1

{"ion_formed": "COC(=[OH+])N1CCC(S(C)(=O)=O)C1", "atom": "O", "proton_affinity_kj_per_mol": 907}
{"ion_formed": "C[OH+]C(=O)N1CCC(S(C)(=O)=O)C1", "atom": "O", "proton_affinity_kj_per_mol": 832}

## COC(=O)N1CCC(S)C1

{"ion_formed": "COC(=[OH+])N1CCC(S)C1", "atom": "O", "proton_affinity_kj_per_mol": 889}
{"ion_formed": "COC(=O)N1CCC([SH2+])C1", "atom": "S", "proton_affinity_kj_per_mol": 801}
{"ion_formed": "C[OH+]C(=O)N1CCC(S)C1", "atom": "O", "proton_affinity_kj_per_mol": 774}

## COC(=O)N1CCC([N+](=O)[O-])C1

{"ion_formed": "COC(=[OH+])N1CCC([N+](=O)[O-])C1", "atom": "O", "proton_affinity_kj_per_mol": 869}
{"ion_formed": "C[OH+]C(=O)N1CCC([N+](=O)[O-])C1", "atom": "O", "proton_affinity_kj_per_mol": 787}

## COC(=O)N1CCC(c2ccccc2)C1

{"ion_formed": "COC(=[OH+])N1CCC(c2ccccc2)C1", "atom": "O", "proton_affinity_kj_per_mol": 900}
{"ion_formed": "C[OH+]C(=O)N1CCC(c2ccccc2)C1", "atom": "O", "proton_affinity_kj_per_mol": 785}

## COC(=O)N1CCCC1

{"ion_formed": "COC(=[OH+])N1CCCC1", "atom": "O", "proton_affinity_kj_per_mol": 895}
{"ion_formed": "C[OH+]C(=O)N1CCCC1", "atom": "O", "proton_affinity_kj_per_mol": 780}

## COC1CCN(C(C)(C)C)C1

{"ion_formed": "COC1CC[NH+](C(C)(C)C)C1", "atom": "N", "proton_affinity_kj_per_mol": 1005}

## COC1CCN(C(C)C)C1

{"ion_formed": "COC1CC[NH+](C(C)C)C1", "atom": "N", "proton_affinity_kj_per_mol": 996}

## COC1CCN(C(F)(F)F)C1

{"ion_formed": "COC1CC[NH+](C(F)(F)F)C1", "atom": "N", "proton_affinity_kj_per_mol": 880}
{"ion_formed": "C[OH+]C1CCN(C(F)(F)F)C1", "atom": "O", "proton_affinity_kj_per_mol": 819}